## Calculated geometry and vibrations (gas phase, Å, at the energy minimum)

### CC[C@@H]1C(=O)NC(=O)[C@H]1C(F)(F)F, C7H8F3NO2

21
CC[C@@H]1C(=O)NC(=O)[C@H]1C(F)(F)F
H 1.007 1.498 2.258
C 0.656 -1.781 -0.259
H 0.588 2.337 0.771
H -0.075 -0.622 1.357
C 1.582 0.422 0.475
H -0.466 1.116 -0.989
C -0.757 0.156 -0.564
O 1.446 -2.589 0.154
F -2.577 -0.793 0.588
F -2.988 0.919 -0.657
H -0.018 -2.722 -2.020
C 1.345 1.712 1.245
C -0.916 -0.852 -1.706
H 1.953 0.642 -0.530
O -1.613 -0.745 -2.678
H 2.263 2.293 1.310
C -2.080 0.367 0.138
H 2.345 -0.178 0.968
C 0.320 -0.433 0.358
F -1.928 1.170 1.199
N -0.089 -1.917 -1.418

Harmonic vibrations (cm^-1): 34, 59, 105, 130, 134, 153, 184, 249, 296, 315, 341, 367, 439, 531, 545, 582, 616, 639, 650, 669, 719, 753, 796, 890, 896, 936, 972, 1023, 1086, 1122, 1151, 1164, 1206, 1230, 1255, 1280, 1285, 1301, 1345, 1366, 1381, 1383, 1402, 1428, 1499, 1510, 1513, 1810, 1852, 3032, 3044, 3077, 3095, 3099, 3120, 3128, 3621
Zero-point energy: 405.6 kJ/mol
Entropy at 298.15 K (vibrations below 60 cm^-1 counted as 60): 454.2 J/(mol K)
Rotational constants (GHz): 0.971, 0.761, 0.540

### CC(C)CC(=O)NCCl, C6H12ClNO

21
CC(C)CC(=O)NCCl
O 0.946 0.646 1.875
H 1.058 -3.005 2.594
C -0.325 1.142 -0.801
C -1.438 1.765 -1.631
H 1.708 -1.360 2.893
C -0.918 0.397 0.397
H -0.068 -0.609 -2.043
C 1.330 -2.055 2.153
H -1.027 2.325 -2.470
H -1.547 -0.426 0.048
H 0.309 1.936 -0.400
H -2.046 2.445 -1.034
C 0.534 0.213 -1.649
Cl 2.710 -2.408 1.039
C 0.172 -0.101 1.314
H 1.360 -0.212 -1.077
H -0.308 -2.041 0.862
H -1.544 1.073 0.979
N 0.230 -1.466 1.486
H -2.094 0.992 -2.036
H 0.958 0.749 -2.498

Harmonic vibrations (cm^-1): 27, 50, 76, 92, 167, 237, 262, 295, 309, 357, 388, 419, 460, 524, 646, 697, 740, 848, 873, 897, 937, 976, 985, 1040, 1090, 1149, 1163, 1199, 1220, 1270, 1276, 1322, 1347, 1377, 1387, 1410, 1426, 1478, 1484, 1495, 1503, 1513, 1518, 1537, 1770, 3022, 3026, 3033, 3056, 3094, 3096, 3104, 3112, 3115, 3127, 3204, 3644
Zero-point energy: 471.7 kJ/mol
Entropy at 298.15 K (vibrations below 60 cm^-1 counted as 60): 431.3 J/(mol K)
Rotational constants (GHz): 2.515, 0.675, 0.598